**Calculated vibrations (isolated molecules, harmonic)**

CC(=O)CC[C@@](C)(N)C#N, C7H12N2O

Frequencies (harmonic, cm-1): 49, 59, 130, 150, 169, 187, 191, 273, 311, 317, 365, 400, 434, 461, 472, 577, 597, 634, 682, 764, 823, 901, 911, 954, 978, 1015, 1047, 1068, 1095, 1160, 1188, 1225, 1253, 1298, 1345, 1386, 1391, 1414, 1418, 1461, 1475, 1485, 1487, 1496, 1502, 1660, 1770, 2265, 3033, 3041, 3045, 3063, 3083, 3114, 3118, 3129, 3140, 3165, 3490, 3584
Zero-point energy: 116.8 kcal/mol
Entropy at 298.15 K (vibrations below 60 cm^-1 counted as 60): 433.9 J/(mol K)
Rotational constants (GHz): 2.093, 0.973, 0.886

O/C=C/C=C/C=C/c1cccs1, C10H10OS

Frequencies (harmonic, cm-1): 36, 48, 67, 110, 131, 186, 232, 245, 277, 330, 379, 434, 456, 484, 510, 585, 592, 646, 703, 707, 768, 806, 832, 854, 872, 884, 913, 928, 960, 1010, 1063, 1098, 1115, 1163, 1172, 1203, 1237, 1241, 1281, 1320, 1328, 1334, 1340, 1388, 1418, 1474, 1557, 1645, 1670, 1702, 3136, 3138, 3142, 3147, 3151, 3207, 3208, 3226, 3255, 3824
Zero-point energy: 107.5 kcal/mol
Entropy at 298.15 K (vibrations below 60 cm^-1 counted as 60): 458.0 J/(mol K)
Rotational constants (GHz): 4.141, 0.215, 0.204

O/C=C/C=C/C=C\c1cccs1, C10H10OS

Frequencies (harmonic, cm-1): 31, 47, 92, 108, 137, 207, 213, 240, 303, 337, 425, 453, 469, 503, 533, 579, 591, 648, 707, 755, 769, 804, 834, 853, 870, 880, 917, 938, 971, 1013, 1060, 1088, 1097, 1131, 1144, 1185, 1204, 1245, 1280, 1307, 1328, 1338, 1392, 1399, 1444, 1479, 1563, 1626, 1667, 1699, 3138, 3145, 3149, 3170, 3173, 3208, 3214, 3228, 3255, 3820
Zero-point energy: 107.8 kcal/mol
Entropy at 298.15 K (vibrations below 60 cm^-1 counted as 60): 453.6 J/(mol K)
Rotational constants (GHz): 2.221, 0.266, 0.243

C=C(C)CC(=O)[C@@H](O)C(C)C, C9H16O2

Frequencies (harmonic, cm-1): 39, 62, 72, 95, 128, 165, 190, 217, 238, 267, 288, 355, 368, 398, 406, 418, 473, 512, 565, 598, 675, 753, 802, 856, 885, 922, 934, 938, 980, 981, 999, 1037, 1057, 1068, 1130, 1140, 1199, 1214, 1225, 1279, 1304, 1328, 1334, 1356, 1375, 1407, 1421, 1424, 1444, 1452, 1468, 1490, 1492, 1500, 1503, 1511, 1520, 1706, 1758, 2999, 3027, 3034, 3036, 3040, 3049, 3087, 3104, 3105, 3111, 3123, 3129, 3133, 3144, 3233, 3704
Zero-point energy: 148.4 kcal/mol
Entropy at 298.15 K (vibrations below 60 cm^-1 counted as 60): 470.9 J/(mol K)
Rotational constants (GHz): 1.463, 0.775, 0.653

CCO[C@@H]1C[C@@H]2[C@@H](OC(=O)c3cncnn3)CCCS[C@H]2C1, C15H21N3O3S

Frequencies (harmonic, cm-1): 16, 23, 36, 47, 52, 68, 73, 86, 103, 131, 150, 169, 190, 218, 242, 248, 275, 297, 313, 354, 361, 374, 387, 394, 412, 447, 470, 478, 519, 567, 589, 633, 637, 673, 753, 756, 760, 794, 825, 846, 851, 879, 891, 907, 917, 932, 952, 956, 977, 1000, 1013, 1018, 1041, 1060, 1068, 1078, 1092, 1097, 1113, 1118, 1134, 1144, 1158, 1173, 1176, 1187, 1190, 1195, 1219, 1238, 1242, 1254, 1278, 1289, 1298, 1307, 1310, 1326, 1341, 1352, 1361, 1363, 1368, 1380, 1388, 1401, 1411, 1414, 1422, 1447, 1454, 1483, 1490, 1492, 1494, 1500, 1506, 1509, 1533, 1556, 1611, 1769, 2979, 2988, 3024, 3030, 3033, 3038, 3040, 3045, 3045, 3050, 3056, 3066, 3083, 3092, 3100, 3107, 3130, 3131, 3136, 3205, 3212
Zero-point energy: 223.7 kcal/mol
Entropy at 298.15 K (vibrations below 60 cm^-1 counted as 60): 636.2 J/(mol K)
Rotational constants (GHz): 0.318, 0.146, 0.108

CCO[C@@H]1C[C@@H]2[C@H](C1)SCCC[C@H]2OC(=O)c1cncnn1, C15H21N3O3S

Frequencies (harmonic, cm-1): 18, 24, 32, 43, 53, 66, 80, 107, 115, 144, 156, 187, 220, 226, 244, 254, 259, 301, 318, 323, 373, 375, 389, 410, 436, 451, 468, 488, 497, 565, 637, 653, 674, 699, 758, 759, 775, 796, 821, 824, 860, 875, 884, 890, 904, 924, 952, 952, 960, 976, 1006, 1019, 1019, 1039, 1048, 1066, 1078, 1081, 1108, 1123, 1132, 1135, 1146, 1162, 1186, 1190, 1194, 1200, 1219, 1231, 1235, 1252, 1267, 1297, 1306, 1309, 1321, 1331, 1334, 1346, 1350, 1359, 1367, 1377, 1395, 1399, 1408, 1413, 1421, 1444, 1455, 1462, 1474, 1487, 1490, 1491, 1492, 1509, 1534, 1556, 1611, 1766, 2986, 3017, 3021, 3027, 3031, 3034, 3034, 3047, 3050, 3051, 3068, 3079, 3090, 3097, 3100, 3115, 3129, 3131, 3136, 3204, 3211
Zero-point energy: 223.7 kcal/mol
Entropy at 298.15 K (vibrations below 60 cm^-1 counted as 60): 628.5 J/(mol K)
Rotational constants (GHz): 0.336, 0.154, 0.113